Computed enthalpies of isomers (gas phase, 298.15 K)

C8H14F3N (±0.5 kcal/mol):

{"isomer": "NC[C@H](CC1CCC1)C(F)(F)F", "delta_h_relative_to_the_lowest_isomer_listed_kcal_per_mol": 22.3}
{"isomer": "C/N=C(\\CC(C)(C)C)C(F)(F)F", "delta_h_relative_to_the_lowest_isomer_listed_kcal_per_mol": 18.2}
{"isomer": "C/N=C(\\CC(F)(F)F)C(C)(C)C", "delta_h_relative_to_the_lowest_isomer_listed_kcal_per_mol": 14.3}
{"isomer": "CC(C)N1CC[C@H](C(F)(F)F)C1", "delta_h_relative_to_the_lowest_isomer_listed_kcal_per_mol": 7.6}
{"isomer": "CCN1CCC(C(F)(F)F)CC1", "delta_h_relative_to_the_lowest_isomer_listed_kcal_per_mol": 4.9}
{"isomer": "CC(C)[C@H]1CCN(C(F)(F)F)C1", "delta_h_relative_to_the_lowest_isomer_listed_kcal_per_mol": 3.5}
{"isomer": "CCC1CCN(C(F)(F)F)CC1", "delta_h_relative_to_the_lowest_isomer_listed_kcal_per_mol": 0.7}
{"isomer": "CC[C@H]1CCC[C@@H](C(F)(F)F)N1", "delta_h_relative_to_the_lowest_isomer_listed_kcal_per_mol": 0.0}

C12H11NO2 (±0.2 kcal/mol):

{"isomer": "C#CC[C@H]1C[C@H]1c1ccc([N+](=O)[O-])cc1", "delta_h_relative_to_the_lowest_isomer_listed_kcal_per_mol": 0.6}
{"isomer": "C#CC[C@H]1C[C@@H]1c1ccc([N+](=O)[O-])cc1", "delta_h_relative_to_the_lowest_isomer_listed_kcal_per_mol": 0.0}